**Computed bond lengths and angles of O=C([C@H]1CO1)[C@@H]1CO1 (isolated molecules, atoms numbered as in the SMILES, hydrogens last)**

bond	length (Å)
O1=C2	1.209
C2-C3	1.502
C3-C4	1.468
C4-O5	1.419
C2-C6	1.493
C6-C7	1.469
C7-O8	1.421
O5-C3	1.427
O8-C6	1.430

angle	value (degrees)
O1-C2-C3	122.0
O1-C2-C6	120.5
C3-C2-C6	117.5
C2-C3-C4	117.6
C2-C3-O5	114.5
C4-C3-O5	58.7
C3-C4-O5	59.2
C4-O5-C3	62.1
C2-C6-C7	119.6
C2-C6-O8	116.5
C7-C6-O8	58.7
C6-C7-O8	59.3
C7-O8-C6	62.0